# Bond dissociation enthalpies, computed (isolated molecules, 298.15 K, some bonds left out, ±0.5 kcal/mol)

## O=CN1CC1c1ccc(Cl)cc1

bond,radicals formed,bond dissociation enthalpy (kcal/mol)
C-H,O=CN1CC1c1c[c]c(Cl)cc1 + [H] (hydrogen atom),114.6
C-H,O=CN1CC1c1[c]cc(Cl)cc1 + [H] (hydrogen atom),113.1
C-C,O=CN1[CH]C1 + Clc1cc[c]cc1,111.4
C-H,O=CN1[CH]C1c1ccc(Cl)cc1 + [H] (hydrogen atom),106.0
C-H,O=CN1C[C]1c1ccc(Cl)cc1 + [H] (hydrogen atom),98.1
C-Cl,O=CN1CC1c1cc[c]cc1 + [Cl] (chlorine atom),97.1
C-H,O=[C]N1CC1c1ccc(Cl)cc1 + [H] (hydrogen atom),94.6
C-N,[CH]=O (formyl radical) + Clc1ccc(C2C[N]2)cc1,84.7

## O=[N+]([O-])C1CN1Cl

bond,radicals formed,bond dissociation enthalpy (kcal/mol)
C-H,O=[N+]([O-])[C]1CN1Cl + [H] (hydrogen atom),107.6
Cl-N,O=[N+]([O-])C1C[N]1 + [Cl] (chlorine atom),55.0

## O=[N+]([O-])C1CN1c1ccncc1

bond,radicals formed,bond dissociation enthalpy (kcal/mol)
C-H,O=[N+]([O-])C1CN1c1[c]cncc1 + [H] (hydrogen atom),114.5
C-H,O=[N+]([O-])C1CN1c1c[c]ncc1 + [H] (hydrogen atom),107.6
C-H,O=[N+]([O-])[C]1CN1c1ccncc1 + [H] (hydrogen atom),106.6
C-H,O=[N+]([O-])C1[CH]N1c1ccncc1 + [H] (hydrogen atom),105.8
C-N,O=[N+]([O-])C1C[N]1 + [c]1ccncc1,96.6
C-N,O=[N+][O-] + [CH]1CN1c1ccncc1,64.5